Calculated conformers (gas phase, atoms numbered as in the SMILES, hydrogens last, from a machine-learned potential, ±0.1 kcal/mol):

C#C[C@H]1CCC[C@@H]1C[C@H]1CC[C@](F)(Br)C[C@@H]1Cl

{"conformer": "1", "shape": "C6-C7-C8-C9 58°; C7-C8-C9-C10 60°; C8 on C9 equatorial; F13 on C12 axial; Br14 on C12 equatorial; Cl17 on C16 equatorial", "delta_e_kcal_per_mol": 0.00}
{"conformer": "2", "shape": "C6-C7-C8-C9 174°; C7-C8-C9-C10 -52°; C8 on C9 equatorial; F13 on C12 axial; Br14 on C12 equatorial; Cl17 on C16 equatorial", "delta_e_kcal_per_mol": 1.16}
{"conformer": "3", "shape": "C6-C7-C8-C9 177°; C7-C8-C9-C10 97°; C8 on C9 equatorial; F13 on C12 axial; Br14 on C12 equatorial; Cl17 on C16 equatorial", "delta_e_kcal_per_mol": 1.22}
{"conformer": "4", "shape": "C6-C7-C8-C9 64°; C7-C8-C9-C10 -82°; C8 on C9 equatorial; F13 on C12 axial; Br14 on C12 equatorial; Cl17 on C16 equatorial", "delta_e_kcal_per_mol": 1.62}

CC(=O)OC[C@H](C)OC(=O)CCc1ccccc1

{"conformer": "1", "shape": "C1-C2-O4-C5 -177°; C2-O4-C5-C6 179°; O4-C5-C6-C7 55°; C5-C6-O8-C9 -80°; C6-O8-C9-O10 -3°", "delta_e_kcal_per_mol": 0.00}
{"conformer": "2", "shape": "C1-C2-O4-C5 -173°; C2-O4-C5-C6 78°; O4-C5-C6-C7 180°; C5-C6-O8-C9 -97°; C6-O8-C9-O10 0°", "delta_e_kcal_per_mol": 0.39}
{"conformer": "3", "shape": "C1-C2-O4-C5 -172°; C2-O4-C5-C6 78°; O4-C5-C6-C7 179°; C5-C6-O8-C9 -95°; C6-O8-C9-O10 -2°", "delta_e_kcal_per_mol": 0.74}
{"conformer": "4", "shape": "C1-C2-O4-C5 -173°; C2-O4-C5-C6 79°; O4-C5-C6-C7 178°; C5-C6-O8-C9 -95°; C6-O8-C9-O10 -3°", "delta_e_kcal_per_mol": 0.77}
{"conformer": "5", "shape": "C1-C2-O4-C5 -172°; C2-O4-C5-C6 78°; O4-C5-C6-C7 179°; C5-C6-O8-C9 -96°; C6-O8-C9-O10 0°", "delta_e_kcal_per_mol": 1.52}

C#CCSCC(N)=O

{"conformer": "1", "shape": "C2-C3-S4-C5 -62°; C3-S4-C5-C6 -70°; S4-C5-C6-N7 -22°; C5-C6-N7-H14 -175°", "delta_e_kcal_per_mol": 0.00}
{"conformer": "2", "shape": "C2-C3-S4-C5 59°; C3-S4-C5-C6 -85°; S4-C5-C6-N7 -27°; C5-C6-N7-H14 21°", "delta_e_kcal_per_mol": 0.55}
{"conformer": "3", "shape": "C2-C3-S4-C5 -177°; C3-S4-C5-C6 67°; S4-C5-C6-N7 31°; C5-C6-N7-H14 180°", "delta_e_kcal_per_mol": 0.74}
{"conformer": "4", "shape": "C2-C3-S4-C5 -61°; C3-S4-C5-C6 157°; S4-C5-C6-N7 -40°; C5-C6-N7-H14 179°", "delta_e_kcal_per_mol": 1.64}
{"conformer": "5", "shape": "C2-C3-S4-C5 60°; C3-S4-C5-C6 167°; S4-C5-C6-N7 -38°; C5-C6-N7-H14 179°", "delta_e_kcal_per_mol": 2.30}